## Conformers (computed, gas phase, atoms numbered as in the SMILES, hydrogens last, machine-learned potential, ±0.004 eV)

### O=C(/C=C\OC(F)(F)F)OC[N+](=O)[O-]

conformer: shape, energy above the lowest (eV)
1: O1-C2-C3-C4 -1°; C3-C4-O5-C6 -179°; C4-O5-C6-F7 -60°; O1-C2-O10-C11 -5°; C2-O10-C11-N12 -80°, 0.000
2: O1-C2-C3-C4 180°; C3-C4-O5-C6 -180°; C4-O5-C6-F7 -180°; O1-C2-O10-C11 4°; C2-O10-C11-N12 78°, 0.017
3: O1-C2-C3-C4 180°; C3-C4-O5-C6 -177°; C4-O5-C6-F7 -179°; O1-C2-O10-C11 -5°; C2-O10-C11-N12 -79°, 0.017

### CN(CC(=O)O)C(=O)CC=O

1: C1-N2-C3-C4 -81°; N2-C3-C4-O5 3°; C3-C4-O6-H17 -180°; C1-N2-C7-O8 164°; N2-C7-C9-C10 79°, 0.000
2: C1-N2-C3-C4 -78°; N2-C3-C4-O5 3°; C3-C4-O6-H17 180°; C1-N2-C7-O8 168°; N2-C7-C9-C10 -75°, 0.002
3: C1-N2-C3-C4 79°; N2-C3-C4-O5 -4°; C3-C4-O6-H17 -180°; C1-N2-C7-O8 -166°; N2-C7-C9-C10 177°, 0.018
4: C1-N2-C3-C4 -74°; N2-C3-C4-O5 -12°; C3-C4-O6-H17 176°; C1-N2-C7-O8 -6°; N2-C7-C9-C10 -79°, 0.020
5: C1-N2-C3-C4 78°; N2-C3-C4-O5 -4°; C3-C4-O6-H17 -180°; C1-N2-C7-O8 -165°; N2-C7-C9-C10 175°, 0.033

### CCC(C)=[N+]=[N-]

1: C1-C2-C3-C4 180°, 0.000
2: C1-C2-C3-C4 -71°, 0.008

### CC(=O)Nc1ccnc(CO)c1

1: C1-C2-N4-C5 178°; C2-N4-C5-C6 -179°; N8-C9-C10-O11 0°; C9-C10-O11-H21 0°; hydrogen bond O11-H···N8 1.97 Å, 0.000
2: C1-C2-N4-C5 -177°; C2-N4-C5-C6 0°; N8-C9-C10-O11 3°; C9-C10-O11-H21 -3°; hydrogen bond O11-H···N8 1.97 Å, 0.009
3: C1-C2-N4-C5 -178°; C2-N4-C5-C6 0°; N8-C9-C10-O11 -2°; C9-C10-O11-H21 1°; hydrogen bond O11-H···N8 1.97 Å, 0.009
4: C1-C2-N4-C5 -177°; C2-N4-C5-C6 -1°; N8-C9-C10-O11 -179°; C9-C10-O11-H21 180°, 0.073

### Nc1ccc(/C=C(/C=O)C2CC2)cc1

1: H15-N1-C2-C3 25°; C4-C5-C6-C7 35°; C6-C7-C8-O9 172°; C6-C7-C10-C11 -135°, 0.000
2: H15-N1-C2-C3 -25°; C4-C5-C6-C7 -24°; C6-C7-C8-O9 -176°; C6-C7-C10-C11 -119°, 0.003
3: H15-N1-C2-C3 -158°; C4-C5-C6-C7 -22°; C6-C7-C8-O9 -1°; C6-C7-C10-C11 -124°, 0.081

### Nc1ccc(/C=C(\C=O)C2CC2)cc1

1: H15-N1-C2-C3 27°; C4-C5-C6-C7 -144°; C6-C7-C8-O9 -175°; C6-C7-C10-C11 88°, 0.000
2: H15-N1-C2-C3 -25°; C4-C5-C6-C7 -141°; C6-C7-C8-O9 -170°; C6-C7-C10-C11 -76°, 0.019
3: H15-N1-C2-C3 157°; C4-C5-C6-C7 -90°; C6-C7-C8-O9 -180°; C6-C7-C10-C11 -35°, 0.092
4: H15-N1-C2-C3 158°; C4-C5-C6-C7 -175°; C6-C7-C8-O9 -6°; C6-C7-C10-C11 36°, 0.152